Computed bond strengths (gas phase, 298.15 K, ±0.02 eV)

CN(C)N1CCN(c2ccccc2)CC1:

bond: radicals formed; bond dissociation enthalpy (eV)
- N-N: C[N]C + c1ccc(N2CC[N]CC2)cc1; 2.522
- C-N: [CH3] + C[N]N1CCN(c2ccccc2)CC1; 2.781
- C-H: CN(C)N1C[CH]N(c2ccccc2)CC1 + [H]; 3.978
- C-H: [CH2]N(C)N1CCN(c2ccccc2)CC1 + [H]; 4.019
- C-H: CN(C)N1[CH]CN(c2ccccc2)CC1 + [H]; 4.047
- C-N: CN(C)N1CC[N]CC1 + [c]1ccccc1; 4.169
- C-H: CN(C)N1CCN(c2[c]cccc2)CC1 + [H]; 4.823
- C-H: CN(C)N1CCN(c2c[c]ccc2)CC1 + [H]; 4.861
- C-H: CN(C)N1CCN(c2cc[c]cc2)CC1 + [H]; 4.919

CN(C)N1CCNCC1:

- N-N: C[N]C + C1CNCC[N]1; 2.469
- C-N: [CH3] + C[N]N1CCNCC1; 2.764
- C-H: [CH2]N(C)N1CCNCC1 + [H]; 4.015
- C-H: CN(C)N1[CH]CNCC1 + [H]; 4.021
- C-H: CN(C)N1C[CH]NCC1 + [H]; 4.044
- N-H: CN(C)N1CC[N]CC1 + [H]; 4.143

CN1CCN(C#N)CC1:

- C-N: [CH3] + N#CN1CC[N]CC1; 3.519
- C-H: CN1[CH]CN(C#N)CC1 + [H]; 4.048
- C-H: [CH2]N1CCN(C#N)CC1 + [H]; 4.062
- C-H: CN1C[CH]N(C#N)CC1 + [H]; 4.158
- C-N: CN1CC[N]CC1 + [C]#N; 4.810

CN1CCN(C(C)(C)C)CC1:

- C-N: CN1CC[N]CC1 + C[C](C)C; 3.306
- C-N: [CH3] + CC(C)(C)N1CC[N]CC1; 3.501
- C-C: C[C](C)N1CCN(C)CC1 + [CH3]; 3.509
- C-H: CN1C[CH]N(C(C)(C)C)CC1 + [H]; 4.000
- C-H: [CH2]N1CCN(C(C)(C)C)CC1 + [H]; 4.027
- C-H: CN1[CH]CN(C(C)(C)C)CC1 + [H]; 4.043
- C-H: [CH2]C(C)(C)N1CCN(C)CC1 + [H]; 4.392

CN1CCN(C(F)(F)F)CC1:

- C-N: [CH3] + FC(F)(F)N1CC[N]CC1; 3.543
- C-H: CN1[CH]CN(C(F)(F)F)CC1 + [H]; 4.052
- C-H: [CH2]N1CCN(C(F)(F)F)CC1 + [H]; 4.053
- C-H: CN1C[CH]N(C(F)(F)F)CC1 + [H]; 4.180
- C-N: CN1CC[N]CC1 + F[C](F)F; 4.232
- C-F: CN1CCN([C](F)F)CC1 + [F]; 5.429

CN1CCN(C(N)=O)CC1:

- C-N: [CH3] + NC(=O)N1CC[N]CC1; 3.482
- C-N: CN1CC[N]CC1 + N[C]=O; 3.876
- C-H: CN1[CH]CN(C(N)=O)CC1 + [H]; 4.026
- C-H: CN1C[CH]N(C(N)=O)CC1 + [H]; 4.046
- C-H: [CH2]N1CCN(C(N)=O)CC1 + [H]; 4.046
- C-N: CN1CCN([C]=O)CC1 + [NH2]; 4.091
- N-H: CN1CCN(C([NH])=O)CC1 + [H]; 4.611

CN1CCN(C)CC1:

- C-N: [CH3] + CN1CC[N]CC1; 3.504
- C-H: [CH2]N1CCN(C)CC1 + [H]; 4.029
- C-H: CN1[CH]CN(C)CC1 + [H]; 4.042

CN1CCN(Cc2ccccc2)CC1:

- C-N: CN1CC[N]CC1 + [CH2]c1ccccc1; 3.036
- C-N: [CH3] + c1ccc(CN2CC[N]CC2)cc1; 3.511
- C-H: CN1CCN([CH]c2ccccc2)CC1 + [H]; 3.670
- C-H: [CH2]N1CCN(Cc2ccccc2)CC1 + [H]; 4.031
- C-H: CN1[CH]CN(Cc2ccccc2)CC1 + [H]; 4.035
- C-H: CN1C[CH]N(Cc2ccccc2)CC1 + [H]; 4.067
- C-C: [CH2]N1CCN(C)CC1 + [c]1ccccc1; 4.146
- C-H: CN1CCN(Cc2c[c]ccc2)CC1 + [H]; 4.870
- C-H: CN1CCN(Cc2[c]cccc2)CC1 + [H]; 4.882
- C-H: CN1CCN(Cc2cc[c]cc2)CC1 + [H]; 4.889